Computed positions (bohr), molecules relaxed and distorted. Atoms in the order of the SMILES, hydrogens last

**S[C@H]1CC[C@H]1Cl**

Relaxed:
atom  x (bohr)  y (bohr)  z (bohr)
S1    1.844     1.593     4.028
C2    1.359     0.736     0.794
C3    0.773     -1.997    -0.026
C4    -0.774    -0.871    -2.234
C5    -0.962    1.628     -0.755
Cl6   -3.791    1.759     1.063
H7    -0.426    0.843     4.851
H8    3.040     1.411     -0.190
H9    -0.445    -2.931    1.340
H10   2.373     -3.204    -0.469
H11   0.378     -0.612    -3.920
H12   -2.548    -1.769    -2.732
H13   -0.822    3.413     -1.753

0.2913 hartree higher:
atom  x (bohr)  y (bohr)  z (bohr)
S1    1.796     1.278     4.030
C2    1.379     0.604     0.761
C3    0.600     -2.151    -0.042
C4    -0.696    -0.803    -2.094
C5    -0.697    1.894     -0.898
Cl6   -3.887    1.563     0.794
H7    -0.235    0.808     4.800
H8    3.091     1.249     0.034
H9    -0.532    -3.151    0.995
H10   2.312     -3.319    -0.288
H11   0.261     -0.368    -3.753
H12   -2.493    -1.735    -2.784
H13   -0.602    3.095     -1.449

**O=C(O)C/C=C/COO**

Relaxed:
atom  x (bohr)  y (bohr)  z (bohr)
O1    -0.887    2.465     -2.892
C2    0.890     3.370     -1.794
O3    1.878     5.624     -2.412
C4    2.246     2.185     0.422
C5    1.499     -0.527    0.654
C6    -0.336    -1.335    2.173
C7    -1.495    -3.889    1.875
O8    -3.739    -3.670    0.391
O9    -2.952    -3.129    -2.167
H10   0.881     6.269     -3.798
H11   4.271     2.452     0.163
H12   1.702     3.261     2.097
H13   2.342     -1.838    -0.674
H14   -1.263    -0.030    3.453
H15   -2.167    -4.675    3.656
H16   -0.203    -5.214    0.970
H17   -2.667    -1.316    -2.119

0.3648 hartree higher:
atom  x (bohr)  y (bohr)  z (bohr)
O1    -1.193    2.637     -2.969
C2    1.495     3.416     -1.619
O3    1.932     5.866     -2.660
C4    2.276     2.141     0.141
C5    1.524     -0.335    0.526
C6    -0.216    -1.461    2.272
C7    -1.444    -3.812    1.622
O8    -3.751    -3.822    0.280
O9    -2.956    -3.190    -2.128
H10   0.933     6.074     -3.690
H11   4.355     2.305     0.038
H12   2.058     3.035     1.919
H13   2.287     -2.030    -0.681
H14   -1.587    -0.005    3.424
H15   -2.255    -4.852    3.509
H16   -0.318    -5.148    1.088
H17   -2.823    -1.000    -1.740

**NC(=O)C/N=C/CCl**

Relaxed:
atom  x (bohr)  y (bohr)  z (bohr)
N1    3.508     2.786     -0.871
C2    3.338     0.683     -2.306
O3    4.435     0.386     -4.301
C4    1.696     -1.409    -1.216
N5    0.068     -0.536    0.809
C6    -2.229    -1.209    0.730
C7    -4.018    -0.417    2.757
Cl8   -6.615    1.235     1.372
H9    2.494     2.923     0.725
H10   4.557     4.233     -1.497
H11   0.670     -2.277    -2.784
H12   2.994     -2.815    -0.444
H13   -3.000    -2.372    -0.795
H14   -4.809    -2.042    3.733
H15   -3.090    0.833     4.087

0.1212 hartree higher:
atom  x (bohr)  y (bohr)  z (bohr)
N1    3.560     2.436     -0.792
C2    3.256     0.594     -2.406
O3    4.397     0.373     -4.402
C4    1.661     -1.141    -1.034
N5    -0.024    -0.463    0.906
C6    -2.140    -1.168    0.645
C7    -4.006    -0.668    2.432
Cl8   -6.649    0.899     1.400
H9    2.468     2.909     0.604
H10   4.099     4.254     -1.359
H11   0.492     -2.311    -2.934
H12   3.316     -2.727    -0.199
H13   -2.898    -2.341    -0.828
H14   -4.661    -2.398    3.625
H15   -3.106    0.923     4.030

**C#CC[C@H](CN)C1CC1**

Relaxed:
atom  x (bohr)  y (bohr)  z (bohr)
C1    4.716     3.739     0.650
C2    2.948     2.613     1.548
C3    0.817     1.196     2.594
C4    -0.402    -0.605    0.670
C5    1.498     -2.485    -0.398
N6    2.772     -3.880    1.622
C7    -1.670    0.832     -1.433
C8    -3.867    -0.350    -2.781
C9    -4.283    1.861     -1.037
H10   6.263     4.758     -0.116
H11   -0.610    2.525     3.266
H12   1.461     0.119     4.229
H13   -1.841    -1.677    1.699
H14   2.811     -1.472    -1.638
H15   0.473     -3.837    -1.567
H16   4.159     -2.806    2.387
H17   3.638     -5.426    0.906
H18   -0.412    1.976     -2.571
H19   -4.481    -2.186    -2.133
H20   -4.064    -0.039    -4.787
H21   -5.175    1.482     0.760
H22   -4.753    3.662     -1.868

0.1561 hartree higher:
atom  x (bohr)  y (bohr)  z (bohr)
C1    4.480     3.854     0.580
C2    2.967     2.574     1.382
C3    0.735     0.951     2.622
C4    -0.529    -0.671    0.651
C5    1.476     -2.417    -0.513
N6    3.034     -3.762    1.569
C7    -1.716    0.839     -1.619
C8    -3.887    -0.395    -2.912
C9    -4.236    1.594     -1.160
H10   6.221     4.536     -0.273
H11   -0.899    2.524     3.231
H12   1.362     0.088     4.307
H13   -1.823    -1.660    2.018
H14   2.855     -1.756    -1.545
H15   0.511     -3.819    -1.639
H16   4.127     -2.732    2.294
H17   3.807     -5.584    0.912
H18   -0.406    1.930     -2.447
H19   -4.417    -2.308    -2.101
H20   -3.996    0.015     -4.739
H21   -5.235    1.538     0.804
H22   -4.959    3.869     -2.050